## Conformers (computed, isolated molecules, atoms numbered as in the SMILES, hydrogens last, ±0.1 kcal/mol)

### C[Si](C)(C)c1cc(O[C@H]2C[C@@H](C(F)(F)F)[C@@H](Cl)CCO2)nnn1

conformer: shape, relative energy (kcal/mol)
- 1: C1-Si2-C5-C6 -124°; C6-C7-O8-C9 173°; C7-O8-C9-C10 160°; C10-C11-C12-F13 -67°, 0.00
- 2: C1-Si2-C5-C6 120°; C6-C7-O8-C9 5°; C7-O8-C9-C10 166°; C10-C11-C12-F13 175°, 2.20
- 3: C1-Si2-C5-C6 -121°; C6-C7-O8-C9 175°; C7-O8-C9-C10 170°; C10-C11-C12-F13 178°, 2.51
- 4: C1-Si2-C5-C6 -3°; C6-C7-O8-C9 -81°; C7-O8-C9-C10 -180°; C10-C11-C12-F13 54°, 4.84

### O=C[C@H](/C=C/C(F)(F)F)c1cccs1

- 1: O1-C2-C3-C4 4°; C2-C3-C4-C5 -132°; C4-C5-C6-F7 0°; C2-C3-C10-C11 49°, 0.00
- 2: O1-C2-C3-C4 9°; C2-C3-C4-C5 127°; C4-C5-C6-F7 -1°; C2-C3-C10-C11 47°, 0.62
- 3: O1-C2-C3-C4 -86°; C2-C3-C4-C5 -128°; C4-C5-C6-F7 -1°; C2-C3-C10-C11 -126°, 1.08
- 4: O1-C2-C3-C4 -113°; C2-C3-C4-C5 12°; C4-C5-C6-F7 -122°; C2-C3-C10-C11 -98°, 1.18
- 5: O1-C2-C3-C4 -120°; C2-C3-C4-C5 115°; C4-C5-C6-F7 1°; C2-C3-C10-C11 -102°, 1.36

### O=C[C@H](/C=C\C(F)(F)F)c1cccs1

- 1: O1-C2-C3-C4 2°; C2-C3-C4-C5 131°; C4-C5-C6-F7 176°; C2-C3-C10-C11 -124°, 0.00
- 2: O1-C2-C3-C4 9°; C2-C3-C4-C5 139°; C4-C5-C6-F7 -103°; C2-C3-C10-C11 42°, 0.35
- 3: O1-C2-C3-C4 1°; C2-C3-C4-C5 144°; C4-C5-C6-F7 -108°; C2-C3-C10-C11 -121°, 0.44
- 4: O1-C2-C3-C4 0°; C2-C3-C4-C5 159°; C4-C5-C6-F7 -137°; C2-C3-C10-C11 -116°, 0.49

### C=C(C)/C=C\[C@H](C=O)CC#N

- 1: C1-C2-C4-C5 60°; C4-C5-C6-C7 -121°; C5-C6-C7-O8 -119°; C5-C6-C9-C10 -65°, 0.00
- 2: C1-C2-C4-C5 -58°; C4-C5-C6-C7 -114°; C5-C6-C7-O8 -119°; C5-C6-C9-C10 -66°, 0.37
- 3: C1-C2-C4-C5 177°; C4-C5-C6-C7 -122°; C5-C6-C7-O8 -119°; C5-C6-C9-C10 -69°, 0.70
- 4: C1-C2-C4-C5 -54°; C4-C5-C6-C7 -118°; C5-C6-C7-O8 -135°; C5-C6-C9-C10 52°, 1.80

### CN[C@H](CCN1CN[C@H]2[C@@H](C#N)CNC[C@H]21)c1cc[nH]n1

- 1: C1-N2-C3-C4 -66°; N2-C3-C4-C5 -51°; C3-C4-C5-N6 -67°; C4-C5-N6-C7 -67°; N2-C3-C17-C18 2°, 0.00
- 2: C1-N2-C3-C4 -171°; N2-C3-C4-C5 62°; C3-C4-C5-N6 172°; C4-C5-N6-C7 -171°; N2-C3-C17-C18 -141°, 1.80
- 3: C1-N2-C3-C4 -172°; N2-C3-C4-C5 64°; C3-C4-C5-N6 177°; C4-C5-N6-C7 -172°; N2-C3-C17-C18 -139°, 1.81
- 4: C1-N2-C3-C4 -171°; N2-C3-C4-C5 62°; C3-C4-C5-N6 175°; C4-C5-N6-C7 62°; N2-C3-C17-C18 -141°, 3.06
- 5: C1-N2-C3-C4 55°; N2-C3-C4-C5 55°; C3-C4-C5-N6 172°; C4-C5-N6-C7 -174°; N2-C3-C17-C18 -41°, 3.34

### CN[C@H](CCN1CN[C@H]2[C@@H]1CNC[C@H]2C#N)c1cc[nH]n1

- 1: C1-N2-C3-C4 -159°; N2-C3-C4-C5 -55°; C3-C4-C5-N6 -81°; C4-C5-N6-C7 150°; N2-C3-C17-C18 -160°; N8 on C9 equatorial; N6 on C10 axial; C15 on C14 axial, 0.00
- 2: C1-N2-C3-C4 -78°; N2-C3-C4-C5 157°; C3-C4-C5-N6 57°; C4-C5-N6-C7 73°; N2-C3-C17-C18 60°; hydrogen bond N12-H···N21 2.24 Å, 0.59
- 3: C1-N2-C3-C4 -177°; N2-C3-C4-C5 175°; C3-C4-C5-N6 174°; C4-C5-N6-C7 170°; N2-C3-C17-C18 -117°; N8 on C9 axial; N6 on C10 equatorial; C15 on C14 equatorial, 0.65
- 4: C1-N2-C3-C4 55°; N2-C3-C4-C5 52°; C3-C4-C5-N6 51°; C4-C5-N6-C7 75°; N2-C3-C17-C18 -36°; N8 on C9 axial; N6 on C10 equatorial; C15 on C14 equatorial, 1.07
- 5: C1-N2-C3-C4 -65°; N2-C3-C4-C5 -54°; C3-C4-C5-N6 177°; C4-C5-N6-C7 68°; N2-C3-C17-C18 30°; N8 on C9 axial; N6 on C10 equatorial; C15 on C14 equatorial, 1.85